Computed conformers of C=CCCC(=O)N(C)CF (gas phase, atoms numbered as in the SMILES, hydrogens last, from a machine-learned potential, ±0.1 kcal/mol):

conformer,shape,energy above the lowest (kcal/mol)
1,C1-C2-C3-C4 115°; C2-C3-C4-C5 70°; C3-C4-C5-O6 5°; C4-C5-N7-C8 174°; C5-N7-C9-F10 83°,0.00
2,C1-C2-C3-C4 117°; C2-C3-C4-C5 177°; C3-C4-C5-O6 -2°; C4-C5-N7-C8 174°; C5-N7-C9-F10 81°,0.00
3,C1-C2-C3-C4 -118°; C2-C3-C4-C5 -178°; C3-C4-C5-O6 0°; C4-C5-N7-C8 173°; C5-N7-C9-F10 82°,0.10
4,C1-C2-C3-C4 -2°; C2-C3-C4-C5 179°; C3-C4-C5-O6 -2°; C4-C5-N7-C8 174°; C5-N7-C9-F10 82°,0.20
5,C1-C2-C3-C4 -110°; C2-C3-C4-C5 75°; C3-C4-C5-O6 15°; C4-C5-N7-C8 172°; C5-N7-C9-F10 84°,0.79